Tautomers, computed (gas phase, 298.15 K, ±0.4 kcal/mol)

tautomer A: tautomer B, ΔH (A to B) (kcal/mol), ΔG (A to B) (kcal/mol), B at equilibrium (%)
C#CCC(=O)OCBr: C#CC=C(O)OCBr, 16.1, 16.4, <1